Electron affinities of radicals, computed (isolated molecules, 298.15 K, from a machine-learned potential, ±0.5 kcal/mol)

radical: anion | electron affinity (kcal/mol)
N[C](C(=O)NCBr)C(F)(F)F: N[C-](C(=O)NCBr)C(F)(F)F | 50.9
NC(C(=O)[N]CBr)C(F)(F)F: NC(C(=O)[N-]CBr)C(F)(F)F | 89.4